Isomers, calculated (isolated molecules, 298.15 K)

**C7H12OS (±1.7 kJ/mol)**

{"isomer": "C=C[C@H](C)OC/C=C\\S", "relative_enthalpy_kj_per_mol": 0}
{"isomer": "C=CCOC/C=C\\SC", "relative_enthalpy_kj_per_mol": 25}

**C14H24 (±3 kJ/mol)**

{"isomer": "C1CC[C@H]2[C@H](C1)CC[C@H]1CCCC[C@@H]12", "relative_enthalpy_kj_per_mol": 0}
{"isomer": "C1CC[C@H]2C[C@H]3CCC[C@H]3CC[C@@H]2C1", "relative_enthalpy_kj_per_mol": 44}
{"isomer": "C1CC[C@H]2CC[C@@H]3CCCC[C@]23CC1", "relative_enthalpy_kj_per_mol": 61}
{"isomer": "CC(C)(C)/C=C/C=C/C=C/C(C)(C)C", "relative_enthalpy_kj_per_mol": 180}
{"isomer": "C=C[C@H](C[C@@H](C=C)C(C)(C)C)C1CC1", "relative_enthalpy_kj_per_mol": 276}

**C10H14F3N3O3S (±4 kJ/mol)**

{"isomer": "CN(C)C[C@H](O[C@H]1CCc2nsnc2O1)OC(F)(F)F", "relative_enthalpy_kj_per_mol": 0}
{"isomer": "CN[C@H](OC1(O)CCCC1)c1nnc(OC(F)(F)F)s1", "relative_enthalpy_kj_per_mol": 48}

**C7H10N2O3 (±0.9 kJ/mol)**

{"isomer": "C=CO[C@H](/C=C\\C(N)=O)C(N)=O", "relative_enthalpy_kj_per_mol": 0}
{"isomer": "C=CO[C@H](/C=C/C(N)=O)C(N)=O", "relative_enthalpy_kj_per_mol": 4}